**Bonds broken and formed, computed (isolated molecules, 298.15 K, bond dissociation enthalpies in kJ/mol, ±2 kJ/mol)**

COC(=O)c1cccc(OC(C)=O)c1OC + chloromethane (CCl) -> COc1c(C)cccc1OC(C)=O + COC(=O)Cl; broken C-C in COC(=O)c1cccc(OC(C)=O)c1OC 428, C-Cl in chloromethane (CCl) 350; formed C-C in COc1c(C)cccc1OC(C)=O 425, C-Cl in COC(=O)Cl 360; ΔH 778 - 785 = -7 kJ/mol

NCC(=O)OCC(F)(F)F + hydrogen chloride (Cl) -> NCC(=O)OCCl + fluoroform (FC(F)F); broken C-C in NCC(=O)OCC(F)(F)F 403, Cl-H in hydrogen chloride (Cl) 431; formed C-Cl in NCC(=O)OCCl 338, C-H in fluoroform (FC(F)F) 446; ΔH 834 - 784 = 50 kJ/mol

N#CCC(=O)CCc1ccccc1 + hydrogen peroxide (OO) -> water (O) + N#CCC(=O)C(O)Cc1ccccc1; broken H-C in N#CCC(=O)CCc1ccccc1 381, O-O in hydrogen peroxide (OO) 210; formed H-O in water (O) 496, C-O in N#CCC(=O)C(O)Cc1ccccc1 366; ΔH 591 - 862 = -271 kJ/mol

CCCCC(C)C(C)(C)C + ammonia (N) -> methylamine (CN) + CCCC(C)C(C)(C)C; broken C-C in CCCCC(C)C(C)(C)C 373, N-H in ammonia (N) 449; formed C-N in methylamine (CN) 352, C-H in CCCC(C)C(C)(C)C 423; ΔH 822 - 775 = 47 kJ/mol